Heats of reaction (calculated, gas phase, 298.15 K, machine-learned potential, ±0.6 kcal/mol)

reaction: reaction enthalpy (kcal/mol), Gibbs energy of reaction (kcal/mol)
N#CCOC(=N)CC(=O)O + methane (C) = CCC(=N)OCC#N + formic acid (O=CO): 8.1, 6.0
N#CCOC(=N)CC(=O)O = CC(=N)OCC#N + carbon dioxide (O=C=O): -9.0, -20.0